Computed vibrations of C[C@H](CCC[C@@H]1NCC[C@H]1CCO)Oc1csnn1, C13H23N3O2S (gas phase, harmonic)

Frequencies (harmonic, cm-1): 22, 28, 34, 45, 60, 86, 92, 106, 152, 160, 187, 208, 226, 241, 250, 260, 269, 303, 332, 384, 411, 424, 448, 477, 530, 535, 574, 603, 659, 680, 704, 741, 749, 763, 778, 800, 812, 836, 845, 867, 870, 896, 900, 912, 926, 948, 952, 993, 1011, 1015, 1028, 1051, 1064, 1085, 1088, 1110, 1126, 1141, 1153, 1160, 1167, 1191, 1211, 1218, 1223, 1247, 1253, 1254, 1275, 1286, 1295, 1316, 1327, 1336, 1350, 1359, 1365, 1379, 1393, 1397, 1398, 1413, 1416, 1417, 1425, 1448, 1472, 1481, 1489, 1497, 1502, 1504, 1504, 1511, 1514, 1537, 1552, 2985, 3014, 3015, 3025, 3027, 3030, 3040, 3043, 3051, 3059, 3066, 3070, 3073, 3076, 3082, 3082, 3114, 3117, 3128, 3137, 3273, 3520, 3543
Zero-point energy: 228.2 kcal/mol
Entropy at 298.15 K (vibrations below 60 cm^-1 counted as 60): 597.5 J/(mol K)
Rotational constants (GHz): 0.493, 0.220, 0.173